Computed geometry and vibrations (isolated molecules, Å, at the energy minimum)

COC(=O)COC(=O)[C@@H](C)N, C6H11NO4:

22
COC(=O)COC(=O)[C@@H](C)N
H 3.27 0.01 1.83
O -1.13 1.17 0.62
H 2.02 1.04 1.08
H 2.96 -0.59 -0.55
C 2.28 0.03 1.39
H 2.59 -2.90 -0.16
C 2.24 -0.92 0.20
H 1.90 -2.60 1.27
H -0.54 1.29 -2.37
O -2.75 1.04 -0.93
H -3.40 2.45 0.45
C -0.60 0.49 -1.64
H -3.71 0.76 0.89
H 1.55 -0.29 2.14
C -1.49 0.93 -0.50
H -4.65 1.52 -0.43
N 2.61 -2.26 0.63
H -1.02 -0.40 -2.10
O 0.72 0.26 -1.18
O -0.02 -1.66 -0.27
C 0.86 -0.85 -0.43
C -3.69 1.47 0.07

Harmonic vibrations (cm^-1): 32, 40, 52, 99, 144, 160, 192, 210, 216, 255, 290, 314, 352, 365, 439, 540, 577, 675, 720, 760, 846, 916, 916, 939, 1018, 1027, 1055, 1085, 1106, 1180, 1186, 1204, 1223, 1266, 1288, 1301, 1359, 1404, 1414, 1425, 1470, 1482, 1497, 1498, 1504, 1509, 1673, 1802, 1822, 3049, 3069, 3075, 3093, 3130, 3153, 3153, 3153, 3186, 3497, 3577
Zero-point energy: 472.4 kJ/mol
Entropy at 298.15 K (vibrations below 60 cm^-1 counted as 60): 463.6 J/(mol K)
Rotational constants (GHz): 2.566, 0.559, 0.536

C=C(C)NC(=O)NSC, C5H10N2OS:

19
C=C(C)NC(=O)NSC
H 0.74 2.08 2.03
C 0.65 1.57 -0.02
H -0.46 -3.64 -1.40
H -0.56 -3.77 0.37
H 1.61 0.99 -1.84
C 1.07 2.29 1.03
C -0.84 -0.02 1.16
N -0.23 0.48 0.05
C -0.45 -3.08 -0.47
S -1.85 -1.94 -0.54
O -0.70 0.38 2.29
H -0.51 0.06 -0.83
H 0.23 2.06 -2.06
H 1.76 2.70 -1.45
H -2.10 -1.48 1.74
H 0.49 -2.53 -0.39
N -1.70 -1.09 0.90
H 1.75 3.10 0.85
C 1.09 1.85 -1.42

Harmonic vibrations (cm^-1): 42, 61, 85, 115, 148, 181, 194, 271, 314, 367, 436, 489, 496, 507, 583, 634, 710, 738, 777, 886, 888, 916, 975, 980, 994, 1034, 1075, 1093, 1256, 1323, 1348, 1377, 1416, 1441, 1466, 1487, 1491, 1500, 1580, 1712, 1779, 3031, 3043, 3090, 3139, 3148, 3151, 3179, 3294, 3584, 3609
Zero-point energy: 403.3 kJ/mol
Entropy at 298.15 K (vibrations below 60 cm^-1 counted as 60): 433.1 J/(mol K)
Rotational constants (GHz): 2.256, 0.826, 0.669

COC(=O)/C=C/[C@@H](O)c1ccc(Cl)cc1, C11H11ClO3:

26
COC(=O)/C=C/[C@@H](O)c1ccc(Cl)cc1
H -2.91 3.58 -2.51
C 1.08 -1.10 0.94
C 3.71 -0.55 1.64
H 1.62 -0.40 -1.01
C 3.29 -0.31 0.33
O -0.41 -2.25 -0.59
H 0.86 -1.74 2.97
H 3.21 -1.24 3.60
C -2.35 1.42 -1.12
O -2.47 2.29 -0.29
H -4.41 2.83 -1.93
Cl 5.35 -0.20 2.07
C -1.09 -0.14 0.24
H -0.84 -1.88 1.40
C -0.35 -1.41 0.55
C -3.57 2.72 -2.62
C 1.97 -0.58 -0.01
H -1.15 0.58 1.04
H -1.62 -0.56 -1.76
C 1.53 -1.34 2.23
C -1.65 0.13 -0.93
H -3.93 2.64 -3.64
H 0.15 -3.01 -0.42
O -2.86 1.51 -2.36
C 2.85 -1.06 2.59
H 3.98 0.09 -0.39

Harmonic vibrations (cm^-1): 22, 26, 44, 98, 102, 122, 158, 178, 219, 238, 247, 266, 296, 318, 339, 390, 414, 450, 490, 553, 619, 644, 678, 734, 741, 771, 834, 843, 848, 901, 948, 961, 970, 987, 1014, 1035, 1056, 1118, 1119, 1138, 1186, 1194, 1196, 1220, 1223, 1241, 1286, 1311, 1321, 1348, 1367, 1411, 1440, 1478, 1496, 1508, 1529, 1624, 1645, 1714, 1779, 2992, 3065, 3146, 3176, 3178, 3180, 3190, 3213, 3214, 3228, 3843
Zero-point energy: 525.6 kJ/mol
Entropy at 298.15 K (vibrations below 60 cm^-1 counted as 60): 513.5 J/(mol K)
Rotational constants (GHz): 1.189, 0.189, 0.177